Computed conformers of O=C[C@H]1CC[C@@H](c2cccs2)CC1 (gas phase, atoms numbered as in the SMILES, hydrogens last, ±0.1 kcal/mol)

| conformer | shape | ΔE (kcal/mol) |
| --- | --- | --- |
| 1 | O1-C2-C3-C4 9°; C5-C6-C7-C8 -117°; C2 on C3 axial; C7 on C6 equatorial | 0.00 |
| 2 | O1-C2-C3-C4 -125°; C5-C6-C7-C8 -117°; C2 on C3 equatorial; C7 on C6 axial | 1.92 |
| 3 | O1-C2-C3-C4 120°; C5-C6-C7-C8 -117°; C2 on C3 equatorial; C7 on C6 axial | 2.11 |
| 4 | O1-C2-C3-C4 -3°; C5-C6-C7-C8 59°; C2 on C3 equatorial; C7 on C6 axial | 2.34 |
| 5 | O1-C2-C3-C4 118°; C5-C6-C7-C8 -118°; C2 on C3 axial; C7 on C6 equatorial | 2.40 |